Bonds broken and formed (calculated, gas phase, 298.15 K, bond dissociation enthalpies in kJ/mol, machine-learned potential, ±2 kJ/mol)

C#CCC(=O)ON=COC + N (ammonia) -> C#CN (aminoacetylene) + COC=NOC(C)=O: ΔH 26.2 kJ/mol
  broken: C-C in C#CCC(=O)ON=COC 495.5, N-H in N (ammonia) 448.6
  formed: C-N in C#CN (aminoacetylene) 505.5, C-H in COC=NOC(C)=O 412.4